**Bond strengths (computed, gas phase, 298.15 K, from a machine-learned potential, ±0.5 kcal/mol)**

**C=CC=CC(C=O)C(=O)O**

{"bond": "C-C", "radicals_formed": "[CH]=C + [CH]=CC(C=O)C(=O)O", "bond_dissociation_enthalpy_kcal_per_mol": 117.4}
{"bond": "C-C", "radicals_formed": "[CH]=CC=C + O=C[CH]C(=O)O", "bond_dissociation_enthalpy_kcal_per_mol": 91.2}
{"bond": "C-C", "radicals_formed": "C=CC=C[CH]C(=O)O + [CH]=O", "bond_dissociation_enthalpy_kcal_per_mol": 57.8}
{"bond": "C-C", "radicals_formed": "C=CC=C[CH]C=O + O=[C]O", "bond_dissociation_enthalpy_kcal_per_mol": 66.0}
{"bond": "C-O", "radicals_formed": "C=CC=CC([C]=O)C=O + [OH]", "bond_dissociation_enthalpy_kcal_per_mol": 109.0}
{"bond": "C-H", "radicals_formed": "[CH]=CC=CC(C=O)C(=O)O + [H]", "bond_dissociation_enthalpy_kcal_per_mol": 112.7}
{"bond": "C-H", "radicals_formed": "C=[C]C=CC(C=O)C(=O)O + [H]", "bond_dissociation_enthalpy_kcal_per_mol": 101.5}
{"bond": "C-H", "radicals_formed": "C=C[C]=CC(C=O)C(=O)O + [H]", "bond_dissociation_enthalpy_kcal_per_mol": 102.9}
{"bond": "C-H", "radicals_formed": "C=CC=[C]C(C=O)C(=O)O + [H]", "bond_dissociation_enthalpy_kcal_per_mol": 111.1}
{"bond": "C-H", "radicals_formed": "C=CC=C[C](C=O)C(=O)O + [H]", "bond_dissociation_enthalpy_kcal_per_mol": 72.0}
{"bond": "C-H", "radicals_formed": "C=CC=CC([C]=O)C(=O)O + [H]", "bond_dissociation_enthalpy_kcal_per_mol": 90.6}
{"bond": "O-H", "radicals_formed": "C=CC=CC(C=O)C([O])=O + [H]", "bond_dissociation_enthalpy_kcal_per_mol": 110.8}

**C=CCNS(=O)(=O)COC(C)=O**

{"bond": "C-C", "radicals_formed": "[CH]=C + [CH2]NS(=O)(=O)COC(C)=O", "bond_dissociation_enthalpy_kcal_per_mol": 95.7}
{"bond": "C-N", "radicals_formed": "[CH2]C=C + CC(=O)OCS([NH])(=O)=O", "bond_dissociation_enthalpy_kcal_per_mol": 76.7}
{"bond": "N-S", "radicals_formed": "C=CC[NH] + CC(=O)OC[S](=O)=O", "bond_dissociation_enthalpy_kcal_per_mol": 75.7}
{"bond": "C-S", "radicals_formed": "C=CCN[S](=O)=O + [CH2]OC(C)=O", "bond_dissociation_enthalpy_kcal_per_mol": 70.3}
{"bond": "C-O", "radicals_formed": "[CH2]S(=O)(=O)NCC=C + CC([O])=O", "bond_dissociation_enthalpy_kcal_per_mol": 87.6}
{"bond": "C-O", "radicals_formed": "C=CCNS(=O)(=O)C[O] + C[C]=O", "bond_dissociation_enthalpy_kcal_per_mol": 100.4}
{"bond": "C-C", "radicals_formed": "C=CCNS(=O)(=O)CO[C]=O + [CH3]", "bond_dissociation_enthalpy_kcal_per_mol": 97.6}
{"bond": "C-H", "radicals_formed": "[CH]=CCNS(=O)(=O)COC(C)=O + [H]", "bond_dissociation_enthalpy_kcal_per_mol": 111.7}
{"bond": "C-H", "radicals_formed": "C=[C]CNS(=O)(=O)COC(C)=O + [H]", "bond_dissociation_enthalpy_kcal_per_mol": 109.1}
{"bond": "C-H", "radicals_formed": "C=C[CH]NS(=O)(=O)COC(C)=O + [H]", "bond_dissociation_enthalpy_kcal_per_mol": 80.5}
{"bond": "N-H", "radicals_formed": "C=CC[N]S(=O)(=O)COC(C)=O + [H]", "bond_dissociation_enthalpy_kcal_per_mol": 103.9}
{"bond": "C-H", "radicals_formed": "C=CCNS(=O)(=O)[CH]OC(C)=O + [H]", "bond_dissociation_enthalpy_kcal_per_mol": 99.4}
{"bond": "C-H", "radicals_formed": "[CH2]C(=O)OCS(=O)(=O)NCC=C + [H]", "bond_dissociation_enthalpy_kcal_per_mol": 98.8}

**CC(=O)OCCC(CN)C1CC1**

{"bond": "C-C", "radicals_formed": "[CH3] + NCC(CCO[C]=O)C1CC1", "bond_dissociation_enthalpy_kcal_per_mol": 93.1}
{"bond": "C-O", "radicals_formed": "C[C]=O + NCC(CC[O])C1CC1", "bond_dissociation_enthalpy_kcal_per_mol": 99.3}
{"bond": "C-O", "radicals_formed": "CC([O])=O + [CH2]CC(CN)C1CC1", "bond_dissociation_enthalpy_kcal_per_mol": 89.4}
{"bond": "C-C", "radicals_formed": "[CH2]OC(C)=O + [CH2]C(CN)C1CC1", "bond_dissociation_enthalpy_kcal_per_mol": 88.9}
{"bond": "C-C", "radicals_formed": "[CH2]COC(C)=O + NC[CH]C1CC1", "bond_dissociation_enthalpy_kcal_per_mol": 87.2}
{"bond": "C-C", "radicals_formed": "CC(=O)OCC[CH]C1CC1 + [CH2]N", "bond_dissociation_enthalpy_kcal_per_mol": 78.9}
{"bond": "C-N", "radicals_formed": "[CH2]C(CCOC(C)=O)C1CC1 + [NH2]", "bond_dissociation_enthalpy_kcal_per_mol": 85.4}
{"bond": "C-C", "radicals_formed": "CC(=O)OCC[CH]CN + [CH]1CC1", "bond_dissociation_enthalpy_kcal_per_mol": 97.4}
{"bond": "C-H", "radicals_formed": "[CH2]C(=O)OCCC(CN)C1CC1 + [H]", "bond_dissociation_enthalpy_kcal_per_mol": 98.5}
{"bond": "C-H", "radicals_formed": "CC(=O)O[CH]CC(CN)C1CC1 + [H]", "bond_dissociation_enthalpy_kcal_per_mol": 98.1}
{"bond": "C-H", "radicals_formed": "CC(=O)OC[CH]C(CN)C1CC1 + [H]", "bond_dissociation_enthalpy_kcal_per_mol": 99.0}
{"bond": "C-H", "radicals_formed": "CC(=O)OCC[C](CN)C1CC1 + [H]", "bond_dissociation_enthalpy_kcal_per_mol": 96.0}
{"bond": "C-H", "radicals_formed": "CC(=O)OCCC([CH]N)C1CC1 + [H]", "bond_dissociation_enthalpy_kcal_per_mol": 91.8}
{"bond": "N-H", "radicals_formed": "CC(=O)OCCC(C[NH])C1CC1 + [H]", "bond_dissociation_enthalpy_kcal_per_mol": 99.5}
{"bond": "C-H", "radicals_formed": "CC(=O)OCCC(CN)[C]1CC1 + [H]", "bond_dissociation_enthalpy_kcal_per_mol": 105.5}
{"bond": "C-H", "radicals_formed": "CC(=O)OCCC(CN)C1[CH]C1 + [H]", "bond_dissociation_enthalpy_kcal_per_mol": 107.9}